**Conformers, calculated (isolated molecules, atoms numbered as in the SMILES, hydrogens last, ±0.4 kJ/mol)**

O[C@@H]1C=C(C2CC2)C1

| conformer | shape | relative energy (kJ/mol) |
| --- | --- | --- |
| 1 | H9-O1-C2-C3 43°; C3-C4-C5-C6 -74° | 0.00 |
| 2 | H9-O1-C2-C3 -77°; C3-C4-C5-C6 5° | 3.97 |

C[S@@](=O)c1ccc(-c2ccco2)cc1

| conformer | shape | relative energy (kJ/mol) |
| --- | --- | --- |
| 1 | C1-S2-C4-C5 77°; C6-C7-C8-C9 178° | 0.00 |
| 2 | C1-S2-C4-C5 77°; C6-C7-C8-C9 0° | 0.48 |

CC#C/C=C/C=C/OC(C)=O

| conformer | shape | relative energy (kJ/mol) |
| --- | --- | --- |
| 1 | C4-C5-C6-C7 180°; C6-C7-O8-C9 -180°; C7-O8-C9-C10 -180° | 0.00 |
| 2 | C4-C5-C6-C7 180°; C6-C7-O8-C9 0°; C7-O8-C9-C10 -180° | 13.77 |
| 3 | C4-C5-C6-C7 36°; C6-C7-O8-C9 5°; C7-O8-C9-C10 179° | 27.34 |
| 4 | C4-C5-C6-C7 -180°; C6-C7-O8-C9 -157°; C7-O8-C9-C10 4° | 27.71 |

CC#C/C=C/C=C\OC(C)=O

| conformer | shape | relative energy (kJ/mol) |
| --- | --- | --- |
| 1 | C4-C5-C6-C7 180°; C6-C7-O8-C9 -180°; C7-O8-C9-C10 180° | 0.00 |
| 2 | C4-C5-C6-C7 -180°; C6-C7-O8-C9 180°; C7-O8-C9-C10 -180° | 0.03 |
| 3 | C4-C5-C6-C7 0°; C6-C7-O8-C9 178°; C7-O8-C9-C10 179° | 10.86 |
| 4 | C4-C5-C6-C7 180°; C6-C7-O8-C9 153°; C7-O8-C9-C10 -5° | 27.30 |